Enthalpies of isomers, computed (isolated molecules, 298.15 K)

C5H7NO (±0.007 eV):

isomer: ΔH relative to the lowest isomer listed (eV)
C/C(=C\O)CC#N: 0.000
C/C(=C/O)CC#N: 0.007

C13H21F3O2S (±0.04 eV):

C[C@]12CCS[C@H]1[C@@H](CCO)CC[C@H](OC(F)(F)F)C2: 0.000
O[C@H]1CCCCC[C@@H]1SC[C@@H]1C[C@H](OC(F)(F)F)C1: 0.870

C6H10O3S (±0.009 eV):

CO[C@H]1C[C@H](C(=O)O)CS1: 0.000
CO[C@H]1C[C@@H](C(=O)O)CS1: 0.009

C9H21NSi (±0.009 eV):

C[C@H]1NCCC[C@@H]1[Si](C)(C)C: 0.000
C[C@H]1NCCC[C@H]1[Si](C)(C)C: 0.030